Vibrations, computed (gas phase, harmonic)

CC(C)[C@@]1(C#N)CN[C@H]1O, C7H12N2O:

Harmonic vibrations (cm^-1): 95, 99, 134, 156, 194, 220, 251, 269, 323, 340, 382, 435, 448, 533, 563, 601, 635, 695, 862, 908, 940, 947, 966, 1004, 1011, 1029, 1073, 1125, 1152, 1171, 1176, 1216, 1246, 1275, 1316, 1350, 1360, 1367, 1385, 1410, 1429, 1449, 1499, 1500, 1513, 1526, 1529, 2282, 3029, 3037, 3042, 3056, 3066, 3110, 3113, 3117, 3123, 3144, 3555, 3804
Zero-point energy: 118.1 kcal/mol
Entropy at 298.15 K (vibrations below 60 cm^-1 counted as 60): 414.8 J/(mol K)
Rotational constants (GHz): 1.585, 1.192, 1.071

CC(C)[C@@]1(C(=O)CC(F)F)[C@H](OCc2cnsc2)C[C@@H]1S(N)(=O)=O, C14H20F2N2O4S2:

Harmonic vibrations (cm^-1): 11, 16, 27, 33, 54, 62, 64, 72, 97, 109, 121, 145, 150, 164, 180, 195, 224, 232, 238, 239, 250, 272, 299, 301, 326, 335, 370, 383, 398, 421, 449, 479, 492, 497, 510, 543, 563, 573, 586, 592, 634, 656, 676, 684, 739, 770, 800, 802, 827, 859, 874, 898, 903, 908, 920, 934, 962, 964, 981, 986, 1015, 1034, 1041, 1059, 1082, 1091, 1103, 1115, 1121, 1146, 1161, 1165, 1173, 1182, 1196, 1206, 1234, 1239, 1241, 1252, 1259, 1273, 1297, 1318, 1352, 1357, 1372, 1379, 1392, 1397, 1401, 1412, 1418, 1426, 1429, 1445, 1451, 1489, 1498, 1504, 1510, 1520, 1522, 1575, 1588, 1739, 2991, 3004, 3030, 3035, 3041, 3075, 3082, 3088, 3102, 3109, 3117, 3118, 3133, 3136, 3146, 3154, 3197, 3238, 3495, 3627
Zero-point energy: 215.8 kcal/mol
Entropy at 298.15 K (vibrations below 60 cm^-1 counted as 60): 704.1 J/(mol K)
Rotational constants (GHz): 0.298, 0.124, 0.112